## Isomers, calculated (gas phase, 298.15 K, machine-learned potential, ±0.2 kcal/mol)

### C10H15BF3NO5

isomer,ΔH relative to the lowest isomer listed (kcal/mol)
C[C@@H]([C@]1([N+](=O)[O-])C[C@@](C)(B(O)O)C1)[C@]1(C(F)(F)F)CO1,0.0
C[C@@H]([C@]1([N+](=O)[O-])C[C@](C)(B(O)O)C1)[C@]1(C(F)(F)F)CO1,0.6
C[C@@H]([C@]1([N+](=O)[O-])C[C@](C)(B(O)O)C1)[C@@]1(C(F)(F)F)CO1,0.7
C[C@@H]([C@]1([N+](=O)[O-])C[C@@](C)(B(O)O)C1)[C@@]1(C(F)(F)F)CO1,2.3

### C7H8O4S

isomer,ΔH relative to the lowest isomer listed (kcal/mol)
C#C/C(O)=C/C(=O)CS(C)(=O)=O,0.0
C#C/C(O)=C\C(=O)CS(C)(=O)=O,8.6

### C13H15ClO

isomer,ΔH relative to the lowest isomer listed (kcal/mol)
C=C[C@@H](Cc1ccccc1)OC/C=C/Cl,0.0
C=C[C@@H](Cc1ccccc1)OC/C=C\Cl,0.4

### C12H21NS

isomer,ΔH relative to the lowest isomer listed (kcal/mol)
C1CC[C@@H]2CCS[C@]23NCCC[C@@H]3C1,0.0
C1CC[C@@H]2CCS[C@@]23NCCC[C@@H]3C1,0.1
C1CC[C@@H]2CCS[C@@]23NCCC[C@H]3C1,4.2
C1CC[C@@H]2CCS[C@]23NCCC[C@H]3C1,5.6

### C9H12O

isomer,ΔH relative to the lowest isomer listed (kcal/mol)
O=C/C(=C/C1CC1)C1CC1,0.0
O=C/C(=C\C1CC1)C1CC1,2.2

### C8H11BrO

isomer,ΔH relative to the lowest isomer listed (kcal/mol)
CC(=O)[C@@H]1C=CCC[C@H]1Br,0.0
CC(=O)[C@@H]1C=CCC[C@@H]1Br,1.3

### C6H10O2

isomer,ΔH relative to the lowest isomer listed (kcal/mol)
CC(=O)C[C@@H]1C[C@@H]1O,0.0
CC(=O)C[C@@H]1C[C@H]1O,1.5

### C15H17N3O2

isomer,ΔH relative to the lowest isomer listed (kcal/mol)
CC(=O)Nc1nc2ccc(/C=N/O)cc2cc1C(C)C,0.0
CC(=O)Nc1nc2ccc(/C=N\O)cc2cc1C(C)C,2.3